Conformers (computed, isolated molecules, atoms numbered as in the SMILES, hydrogens last, machine-learned potential, ±0.4 kJ/mol)

C/N=C(\Cc1cccs1)c1ccccc1:

conformer: shape | relative energy (kJ/mol)
- 1: N2-C3-C4-C5 92°; C3-C4-C5-C6 -16°; N2-C3-C10-C11 16° | 0.00
- 2: N2-C3-C4-C5 -100°; C3-C4-C5-C6 -147°; N2-C3-C10-C11 -11° | 3.18
- 3: N2-C3-C4-C5 -75°; C3-C4-C5-C6 124°; N2-C3-C10-C11 160° | 4.57

C/N=C(/Cc1cccs1)c1ccco1:

- 1: N2-C3-C4-C5 -110°; C3-C4-C5-C6 -110°; N2-C3-C10-C11 22° | 0.00
- 2: N2-C3-C4-C5 -104°; C3-C4-C5-C6 95°; N2-C3-C10-C11 26° | 0.46
- 3: N2-C3-C4-C5 104°; C3-C4-C5-C6 -87°; N2-C3-C10-C11 -25° | 0.60
- 4: N2-C3-C4-C5 -105°; C3-C4-C5-C6 43°; N2-C3-C10-C11 174° | 4.33
- 5: N2-C3-C4-C5 107°; C3-C4-C5-C6 -41°; N2-C3-C10-C11 177° | 4.41

C/N=C(/Cc1ccncc1)C1CCC1:

- 1: N2-C3-C4-C5 -118°; C3-C4-C5-C6 -134°; N2-C3-C11-C12 -63° | 0.00
- 2: N2-C3-C4-C5 -102°; C3-C4-C5-C6 -127°; N2-C3-C11-C12 -172° | 0.41
- 3: N2-C3-C4-C5 -109°; C3-C4-C5-C6 51°; N2-C3-C11-C12 180° | 4.66
- 4: N2-C3-C4-C5 -101°; C3-C4-C5-C6 -136°; N2-C3-C11-C12 -81° | 6.78

C/N=C(/Cc1ccncc1)OC(F)(F)F:

- 1: N2-C3-C4-C5 100°; C3-C4-C5-C6 -51°; N2-C3-O11-C12 146°; C3-O11-C12-F13 -47° | 0.00
- 2: N2-C3-C4-C5 -99°; C3-C4-C5-C6 -127°; N2-C3-O11-C12 -144°; C3-O11-C12-F13 164° | 0.08
- 3: N2-C3-C4-C5 -3°; C3-C4-C5-C6 93°; N2-C3-O11-C12 150°; C3-O11-C12-F13 71° | 3.94
- 4: N2-C3-C4-C5 95°; C3-C4-C5-C6 129°; N2-C3-O11-C12 -140°; C3-O11-C12-F13 -71° | 4.42